Conformers of O=C[C@H]([SiH3])/C=C\O, computed (isolated molecules, atoms numbered as in the SMILES, hydrogens last, ±0.4 kJ/mol)

conformer: shape | energy above the lowest (kJ/mol)
- 1: O1-C2-C3-Si4 96°; C2-C3-C5-C6 41°; C5-C6-O7-H15 -19°; hydrogen bond O7-H···O1 1.75 Å | 0.0
- 2: O1-C2-C3-Si4 102°; C2-C3-C5-C6 -153°; C5-C6-O7-H15 178° | 12.4
- 3: O1-C2-C3-Si4 -141°; C2-C3-C5-C6 -66°; C5-C6-O7-H15 14°; hydrogen bond O7-H···O1 2.00 Å | 15.1
- 4: O1-C2-C3-Si4 102°; C2-C3-C5-C6 -159°; C5-C6-O7-H15 -6° | 16.0
- 5: O1-C2-C3-Si4 -22°; C2-C3-C5-C6 45°; C5-C6-O7-H15 -179° | 22.1